**Deprotonation enthalpies of CC1CCCC1CO (computed, isolated molecules, 298.15 K, ±0.5 kcal/mol)**

ion formed: atom; deprotonation enthalpy (kcal/mol)
CC1CCCC1C[O-]: O; 373.0